Conformers (computed, gas phase, atoms numbered as in the SMILES, hydrogens last, ±0.4 kJ/mol)

CO/C(C)=C(/C=O)C(=O)n1nnc(C(F)(F)F)n1:

| conformer | shape | energy above the lowest (kJ/mol) |
| --- | --- | --- |
| 1 | C1-O2-C3-C4 -18°; C3-C5-C6-O7 6°; C3-C5-C8-O9 137°; C5-C8-N10-N11 -21°; N12-C13-C14-F15 180° | 0.00 |
| 2 | C1-O2-C3-C4 20°; C3-C5-C6-O7 -5°; C3-C5-C8-O9 -140°; C5-C8-N10-N11 -156°; N12-C13-C14-F15 -3° | 1.72 |
| 3 | C1-O2-C3-C4 -164°; C3-C5-C6-O7 -171°; C3-C5-C8-O9 54°; C5-C8-N10-N11 -161°; N12-C13-C14-F15 -64° | 6.76 |
| 4 | C1-O2-C3-C4 -9°; C3-C5-C6-O7 179°; C3-C5-C8-O9 -71°; C5-C8-N10-N11 -10°; N12-C13-C14-F15 -56° | 9.51 |
| 5 | C1-O2-C3-C4 -21°; C3-C5-C6-O7 173°; C3-C5-C8-O9 115°; C5-C8-N10-N11 -5°; N12-C13-C14-F15 68° | 9.52 |

CO[C@H](C)/C(=N/O)c1cnn(/C=N/O)n1:

| conformer | shape | energy above the lowest (kJ/mol) |
| --- | --- | --- |
| 1 | C1-O2-C3-C4 -169°; O2-C3-C5-N6 -129°; C5-N6-O7-H23 2°; C3-C5-C8-C9 -9°; N10-N11-C12-N13 179°; hydrogen bond O7-H···N15 1.80 Å | 0.00 |
| 2 | C1-O2-C3-C4 -170°; O2-C3-C5-N6 -124°; C5-N6-O7-H23 178°; C3-C5-C8-C9 -163°; N10-N11-C12-N13 -175° | 3.00 |
| 3 | C1-O2-C3-C4 -172°; O2-C3-C5-N6 -125°; C5-N6-O7-H23 179°; C3-C5-C8-C9 -169°; N10-N11-C12-N13 0° | 3.22 |
| 4 | C1-O2-C3-C4 -166°; O2-C3-C5-N6 20°; C5-N6-O7-H23 180°; C3-C5-C8-C9 -176°; N10-N11-C12-N13 178° | 3.71 |

CO[C@H](C)C(C)(C)c1ccc2c(C#N)cc(Br)cc2c1:

| conformer | shape | energy above the lowest (kJ/mol) |
| --- | --- | --- |
| 1 | C1-O2-C3-C4 -80°; O2-C3-C5-C6 -61°; C3-C5-C8-C9 59° | 0.00 |
| 2 | C1-O2-C3-C4 -73°; O2-C3-C5-C6 -164°; C3-C5-C8-C9 -63° | 0.98 |
| 3 | C1-O2-C3-C4 -83°; O2-C3-C5-C6 60°; C3-C5-C8-C9 -65° | 2.41 |
| 4 | C1-O2-C3-C4 -74°; O2-C3-C5-C6 -58°; C3-C5-C8-C9 -118° | 3.18 |
| 5 | C1-O2-C3-C4 -78°; O2-C3-C5-C6 -166°; C3-C5-C8-C9 116° | 3.42 |

CO[C@H](C)[C@H](SCP(C)C)[C@@H](N)Oc1cccnn1:

| conformer | shape | energy above the lowest (kJ/mol) |
| --- | --- | --- |
| 1 | C1-O2-C3-C4 -87°; O2-C3-C5-S6 -65°; C3-C5-S6-C7 101°; C5-S6-C7-P8 66°; S6-C7-P8-C9 171° | 0.00 |
| 2 | C1-O2-C3-C4 -76°; O2-C3-C5-S6 75°; C3-C5-S6-C7 -53°; C5-S6-C7-P8 -160°; S6-C7-P8-C9 179° | 16.29 |
| 3 | C1-O2-C3-C4 -72°; O2-C3-C5-S6 56°; C3-C5-S6-C7 135°; C5-S6-C7-P8 -179°; S6-C7-P8-C9 175° | 16.38 |
| 4 | C1-O2-C3-C4 -169°; O2-C3-C5-S6 -165°; C3-C5-S6-C7 146°; C5-S6-C7-P8 171°; S6-C7-P8-C9 -79° | 18.61 |
| 5 | C1-O2-C3-C4 -84°; O2-C3-C5-S6 -64°; C3-C5-S6-C7 170°; C5-S6-C7-P8 -51°; S6-C7-P8-C9 -66° | 25.33 |

CO[C@H](C)[C@@H](SCP(C)C)[C@@H](N)Oc1cccnn1:

| conformer | shape | energy above the lowest (kJ/mol) |
| --- | --- | --- |
| 1 | C1-O2-C3-C4 -82°; O2-C3-C5-S6 -174°; C3-C5-S6-C7 -103°; C5-S6-C7-P8 -88°; S6-C7-P8-C9 83° | 0.00 |
| 2 | C1-O2-C3-C4 56°; O2-C3-C5-S6 -174°; C3-C5-S6-C7 47°; C5-S6-C7-P8 157°; S6-C7-P8-C9 179° | 6.69 |
| 3 | C1-O2-C3-C4 -84°; O2-C3-C5-S6 -53°; C3-C5-S6-C7 -150°; C5-S6-C7-P8 95°; S6-C7-P8-C9 -52°; hydrogen bond N12-H···O2 2.02 Å | 12.33 |
| 4 | C1-O2-C3-C4 -82°; O2-C3-C5-S6 -60°; C3-C5-S6-C7 -148°; C5-S6-C7-P8 99°; S6-C7-P8-C9 -170°; hydrogen bond N12-H···O2 2.15 Å | 13.92 |
| 5 | C1-O2-C3-C4 -65°; O2-C3-C5-S6 91°; C3-C5-S6-C7 -77°; C5-S6-C7-P8 -101°; S6-C7-P8-C9 72° | 21.78 |

CO[C@H](C)CC(=O)c1c(S)c(F)cc(S(N)(=O)=O)c1Cl:

| conformer | shape | energy above the lowest (kJ/mol) |
| --- | --- | --- |
| 1 | C1-O2-C3-C4 -85°; O2-C3-C5-C6 -65°; C3-C5-C6-O7 -26°; C5-C6-C8-C9 -84°; C8-C9-S10-H30 3° | 0.00 |
| 2 | C1-O2-C3-C4 -73°; O2-C3-C5-C6 -58°; C3-C5-C6-O7 -70°; C5-C6-C8-C9 -119°; C8-C9-S10-H30 -15° | 3.49 |
| 3 | C1-O2-C3-C4 -83°; O2-C3-C5-C6 -67°; C3-C5-C6-O7 -176°; C5-C6-C8-C9 -87°; C8-C9-S10-H30 163° | 6.27 |
| 4 | C1-O2-C3-C4 -159°; O2-C3-C5-C6 -169°; C3-C5-C6-O7 16°; C5-C6-C8-C9 -102°; C8-C9-S10-H30 -27° | 9.17 |
| 5 | C1-O2-C3-C4 -61°; O2-C3-C5-C6 58°; C3-C5-C6-O7 81°; C5-C6-C8-C9 117°; C8-C9-S10-H30 19° | 11.69 |